# Bond dissociation enthalpy by substituent (computed, isolated molecules, 298.15 K, ±2 kJ/mol)

substituent,molecule,product,bond dissociation enthalpy (kJ/mol)
tert-butyl,COc1cccc(C(C)(C)C)c1,COc1cc[c]c(C(C)(C)C)c1 + [H],470
isopropyl,COc1cccc(C(C)C)c1,COc1cc[c]c(C(C)C)c1 + [H],473
4-methoxyphenyl,COc1ccc(-c2cccc(OC)c2)cc1,COc1ccc(-c2[c]ccc(OC)c2)cc1 + [H],475
methoxy,COc1cccc(OC)c1,COc1[c]ccc(OC)c1 + [H],475
chloro,COc1cccc(Cl)c1,COc1cc[c]c(Cl)c1 + [H],483

substituent,molecule,product,bond dissociation enthalpy (kJ/mol)
dimethylamino,CN(C)c1cocc1[N+](=O)[O-],CN(C)c1co[c]c1[N+](=O)[O-] + [H],508
acetamido,CC(=O)Nc1cocc1[N+](=O)[O-],CC(=O)Nc1co[c]c1[N+](=O)[O-] + [H],510
fluoro,O=[N+]([O-])c1cocc1F,O=[N+]([O-])c1[c]occ1F + [H],512
methylsulfonyl,CS(=O)(=O)c1cocc1[N+](=O)[O-],CS(=O)(=O)c1co[c]c1[N+](=O)[O-] + [H],514
cyano,N#Cc1cocc1[N+](=O)[O-],N#Cc1co[c]c1[N+](=O)[O-] + [H],516